**Calculated isomers (gas phase, 298.15 K)**

C10H13NO2 (±0.02 eV)

{"isomer": "CC(C)c1cccnc1CC(=O)O", "enthalpy_above_the_lowest_of_these_ev": 0.000}
{"isomer": "CC(=O)OCCc1cccc(N)c1", "enthalpy_above_the_lowest_of_these_ev": 0.169}
{"isomer": "CC(=O)Oc1cccnc1C(C)C", "enthalpy_above_the_lowest_of_these_ev": 0.401}
{"isomer": "C[C@@H](N)C(=O)OCc1ccccc1", "enthalpy_above_the_lowest_of_these_ev": 0.452}
{"isomer": "NCCC(=O)OCc1ccccc1", "enthalpy_above_the_lowest_of_these_ev": 0.510}
{"isomer": "COC(=O)c1ncccc1C(C)C", "enthalpy_above_the_lowest_of_these_ev": 0.663}
{"isomer": "OCCC/N=C/Oc1ccccc1", "enthalpy_above_the_lowest_of_these_ev": 1.511}
{"isomer": "COC[C@@H](O)/C=C/c1ccncc1", "enthalpy_above_the_lowest_of_these_ev": 1.990}

C8H10 (±0.008 eV)

{"isomer": "C#C/C=C\\CC1CC1", "enthalpy_above_the_lowest_of_these_ev": 0.000}
{"isomer": "C#C/C=C/CC1CC1", "enthalpy_above_the_lowest_of_these_ev": 0.013}

C12H17ClO3S2 (±0.012 eV)

{"isomer": "CO[C@@]12CSCC[C@]1(OC(=O)[C@@H]1CCC[C@H]1Cl)S2", "enthalpy_above_the_lowest_of_these_ev": 0.000}
{"isomer": "CO[C@@]12CSCC[C@]1(OC(=O)[C@@H]1CCC[C@@H]1Cl)S2", "enthalpy_above_the_lowest_of_these_ev": 0.026}
{"isomer": "CO[C@@]12CSCC[C@@]1(OC(=O)[C@H]1CCC[C@@H]1Cl)S2", "enthalpy_above_the_lowest_of_these_ev": 0.988}